# Enthalpies of isomers, computed (isolated molecules, 298.15 K)

## C13H16ClOP (±3 kJ/mol)

isomer	relative enthalpy (kJ/mol)
C=C(CO/C=C\c1ccc(Cl)cc1)P(C)C	8.8
C=C(CO/C=C/P(C)C)c1ccc(Cl)cc1	0.0

## C14H11ClO2S (±1.2 kJ/mol)

isomer	relative enthalpy (kJ/mol)
O=C1OC[C@H](c2ccc(Cl)cc2)[C@@H]1c1cccs1	1.3
O=C1OC[C@H](c2ccc(Cl)cc2)[C@H]1c1cccs1	0.0

## C10H16F2N3O3PS (±1.3 kJ/mol)

isomer	relative enthalpy (kJ/mol)
COCn1ncnc1C(=O)O[C@H](C(F)F)[P@](C)CSC	7.5
COCn1ncnc1C(=O)O[C@H](C(F)F)[P@@](C)CSC	0.0

## C5H9FO2S (±0.8 kJ/mol)

isomer	relative enthalpy (kJ/mol)
C[S@](=O)C[C@@H](F)[C@@H]1CO1	1.5
C[S@](=O)C[C@H](F)[C@H]1CO1	1.4
C[S@](=O)C[C@H](F)[C@@H]1CO1	0.1
C[S@](=O)C[C@@H](F)[C@H]1CO1	0.0

## C5H9FN2 (±0.8 kJ/mol)

isomer	relative enthalpy (kJ/mol)
NC/C=C\C=N/CF	31.4
NC/C=C/C=N\CF	20.3
NC/C=C\C=N\CF	9.6
NC/C=C/C=N/CF	0.0

## C5H9ClSi (±0.7 kJ/mol)

isomer	relative enthalpy (kJ/mol)
C=C([SiH3])/C=C\CCl	13.2
C=C([SiH3])/C=C/CCl	0.0